Conformers (calculated, isolated molecules, atoms numbered as in the SMILES, hydrogens last, ±0.1 kcal/mol)

O=C(/C=C/c1ccc(F)cc1)OCCCl:

conformer: shape | energy above the lowest (kcal/mol)
1: O1-C2-C3-C4 0°; C3-C4-C5-C6 176°; O1-C2-O12-C13 1°; C2-O12-C13-C14 -81°; O12-C13-C14-Cl15 -175° | 0.00
2: O1-C2-C3-C4 0°; C3-C4-C5-C6 178°; O1-C2-O12-C13 0°; C2-O12-C13-C14 -78°; O12-C13-C14-Cl15 -63° | 0.05
3: O1-C2-C3-C4 -1°; C3-C4-C5-C6 -4°; O1-C2-O12-C13 -1°; C2-O12-C13-C14 -178°; O12-C13-C14-Cl15 68° | 0.47
4: O1-C2-C3-C4 0°; C3-C4-C5-C6 -179°; O1-C2-O12-C13 0°; C2-O12-C13-C14 180°; O12-C13-C14-Cl15 180° | 0.50

O=C(/C=C\c1ccc(F)cc1)OCCCl:

1: O1-C2-C3-C4 2°; C3-C4-C5-C6 -7°; O1-C2-O12-C13 1°; C2-O12-C13-C14 -81°; O12-C13-C14-Cl15 -175° | 0.00
2: O1-C2-C3-C4 0°; C3-C4-C5-C6 0°; O1-C2-O12-C13 1°; C2-O12-C13-C14 179°; O12-C13-C14-Cl15 -67° | 0.42
3: O1-C2-C3-C4 -4°; C3-C4-C5-C6 0°; O1-C2-O12-C13 1°; C2-O12-C13-C14 176°; O12-C13-C14-Cl15 -68° | 0.44
4: O1-C2-C3-C4 -177°; C3-C4-C5-C6 -47°; O1-C2-O12-C13 0°; C2-O12-C13-C14 -167°; O12-C13-C14-Cl15 71° | 0.66
5: O1-C2-C3-C4 138°; C3-C4-C5-C6 -42°; O1-C2-O12-C13 -3°; C2-O12-C13-C14 176°; O12-C13-C14-Cl15 67° | 1.02

O=C(/C=C/c1ccc(F)cc1)OCCO:

1: O1-C2-C3-C4 0°; C3-C4-C5-C6 -178°; O1-C2-O12-C13 -4°; C2-O12-C13-C14 73°; O12-C13-C14-O15 -93°; hydrogen bond O15-H···O1 1.92 Å | 0.00
2: O1-C2-C3-C4 -1°; C3-C4-C5-C6 174°; O1-C2-O12-C13 1°; C2-O12-C13-C14 -179°; O12-C13-C14-O15 -63° | 0.50
3: O1-C2-C3-C4 0°; C3-C4-C5-C6 -177°; O1-C2-O12-C13 0°; C2-O12-C13-C14 86°; O12-C13-C14-O15 63° | 0.76
4: O1-C2-C3-C4 180°; C3-C4-C5-C6 177°; O1-C2-O12-C13 4°; C2-O12-C13-C14 -89°; O12-C13-C14-O15 63°; hydrogen bond O15-H···O1 2.03 Å | 1.16
5: O1-C2-C3-C4 176°; C3-C4-C5-C6 177°; O1-C2-O12-C13 0°; C2-O12-C13-C14 177°; O12-C13-C14-O15 -64° | 1.29

O=C(/C=C\c1ccc(F)cc1)OCCO:

1: O1-C2-C3-C4 -151°; C3-C4-C5-C6 -141°; O1-C2-O12-C13 2°; C2-O12-C13-C14 177°; O12-C13-C14-O15 -65° | 0.00
2: O1-C2-C3-C4 -142°; C3-C4-C5-C6 36°; O1-C2-O12-C13 4°; C2-O12-C13-C14 89°; O12-C13-C14-O15 -58°; hydrogen bond O15-H···O1 2.19 Å | 0.05
3: O1-C2-C3-C4 -6°; C3-C4-C5-C6 -28°; O1-C2-O12-C13 -4°; C2-O12-C13-C14 73°; O12-C13-C14-O15 -94°; hydrogen bond O15-H···O1 1.91 Å | 0.65
4: O1-C2-C3-C4 -145°; C3-C4-C5-C6 -141°; O1-C2-O12-C13 10°; C2-O12-C13-C14 -76°; O12-C13-C14-O15 91°; hydrogen bond O15-H···O1 1.91 Å | 1.38
5: O1-C2-C3-C4 154°; C3-C4-C5-C6 -44°; O1-C2-O12-C13 -9°; C2-O12-C13-C14 77°; O12-C13-C14-O15 -90°; hydrogen bond O15-H···O1 1.91 Å | 1.47

O=C(/C=C/c1ccc(F)cc1)OCO:

1: O1-C2-C3-C4 0°; C3-C4-C5-C6 -177°; O1-C2-O12-C13 -2°; C2-O12-C13-O14 68°; O12-C13-O14-H23 -73°; hydrogen bond O14-H···O1 2.20 Å | 0.00
2: O1-C2-C3-C4 179°; C3-C4-C5-C6 179°; O1-C2-O12-C13 -3°; C2-O12-C13-O14 68°; O12-C13-O14-H23 -73°; hydrogen bond O14-H···O1 2.19 Å | 0.54
3: O1-C2-C3-C4 0°; C3-C4-C5-C6 -2°; O1-C2-O12-C13 0°; C2-O12-C13-O14 -178°; O12-C13-O14-H23 -70° | 3.74
4: O1-C2-C3-C4 177°; C3-C4-C5-C6 177°; O1-C2-O12-C13 0°; C2-O12-C13-O14 -180°; O12-C13-O14-H23 -71° | 4.28

O=C(/C=C\c1ccc(F)cc1)OCO:

1: O1-C2-C3-C4 -2°; C3-C4-C5-C6 -176°; O1-C2-O12-C13 -1°; C2-O12-C13-O14 68°; O12-C13-O14-H23 -73°; hydrogen bond O14-H···O1 2.20 Å | 0.00
2: O1-C2-C3-C4 -157°; C3-C4-C5-C6 -141°; O1-C2-O12-C13 3°; C2-O12-C13-O14 -69°; O12-C13-O14-H23 73°; hydrogen bond O14-H···O1 2.20 Å | 1.30
3: O1-C2-C3-C4 1°; C3-C4-C5-C6 -3°; O1-C2-O12-C13 0°; C2-O12-C13-O14 179°; O12-C13-O14-H23 69° | 3.49
4: O1-C2-C3-C4 -139°; C3-C4-C5-C6 -140°; O1-C2-O12-C13 9°; C2-O12-C13-O14 173°; O12-C13-O14-H23 -64° | 4.37
5: O1-C2-C3-C4 -137°; C3-C4-C5-C6 -138°; O1-C2-O12-C13 11°; C2-O12-C13-O14 168°; O12-C13-O14-H23 -64° | 4.38